Electron affinities of radicals (computed, isolated molecules, 298.15 K, ±0.4 kcal/mol)

| radical | anion | electron affinity (kcal/mol) |
| --- | --- | --- |
| C=CC=CB([O])O | C=CC=CB([O-])O | 74.2 |